Computed conformers (gas phase, atoms numbered as in the SMILES, hydrogens last, ±0.004 eV)

**CO/C=C\c1ccc(C(F)(F)F)cc1**

{"conformer": "1", "shape": "C1-O2-C3-C4 -180°; C3-C4-C5-C6 179°; C7-C8-C9-F10 165°", "energy_above_the_lowest_ev": 0.000}
{"conformer": "2", "shape": "C1-O2-C3-C4 -175°; C3-C4-C5-C6 -2°; C7-C8-C9-F10 27°", "energy_above_the_lowest_ev": 0.000}
{"conformer": "3", "shape": "C1-O2-C3-C4 0°; C3-C4-C5-C6 -91°; C7-C8-C9-F10 -153°", "energy_above_the_lowest_ev": 0.215}

**C=C[C@@H](C[C@@H](C=C)[N+](=O)[O-])c1ccc(N)cc1**

{"conformer": "1", "shape": "C1-C2-C3-C4 -3°; C2-C3-C4-C5 -177°; C3-C4-C5-C6 67°; C4-C5-C6-C7 -124°; C4-C5-N8-O9 -67°", "energy_above_the_lowest_ev": 0.000}
{"conformer": "2", "shape": "C1-C2-C3-C4 110°; C2-C3-C4-C5 -63°; C3-C4-C5-C6 -180°; C4-C5-C6-C7 -121°; C4-C5-N8-O9 -58°", "energy_above_the_lowest_ev": 0.014}
{"conformer": "3", "shape": "C1-C2-C3-C4 -14°; C2-C3-C4-C5 -68°; C3-C4-C5-C6 178°; C4-C5-C6-C7 -124°; C4-C5-N8-O9 118°", "energy_above_the_lowest_ev": 0.038}
{"conformer": "4", "shape": "C1-C2-C3-C4 109°; C2-C3-C4-C5 -62°; C3-C4-C5-C6 179°; C4-C5-C6-C7 1°; C4-C5-N8-O9 143°", "energy_above_the_lowest_ev": 0.066}

**CC[C@H]1C[C@H]2NCS[C@H]2C1**

{"conformer": "1", "shape": "C1-C2-C3-C4 63°", "energy_above_the_lowest_ev": 0.000}
{"conformer": "2", "shape": "C1-C2-C3-C4 64°", "energy_above_the_lowest_ev": 0.030}
{"conformer": "3", "shape": "C1-C2-C3-C4 -58°", "energy_above_the_lowest_ev": 0.052}
{"conformer": "4", "shape": "C1-C2-C3-C4 -67°", "energy_above_the_lowest_ev": 0.081}
{"conformer": "5", "shape": "C1-C2-C3-C4 178°", "energy_above_the_lowest_ev": 0.175}